Conformers of CC#C/C=C\OCF, calculated (isolated molecules, atoms numbered as in the SMILES, hydrogens last, machine-learned potential, ±0.4 kJ/mol)

conformer	shape	relative energy (kJ/mol)
1	C4-C5-O6-C7 179°; C5-O6-C7-F8 -73°	0.00
2	C4-C5-O6-C7 179°; C5-O6-C7-F8 -73°	0.02
3	C4-C5-O6-C7 0°; C5-O6-C7-F8 -77°	5.06
4	C4-C5-O6-C7 1°; C5-O6-C7-F8 179°	10.74